Bond strengths of [C-]#[N+]CC1CO1 (computed, isolated molecules, 298.15 K, ±0.4 kcal/mol)

| bond | radicals formed | bond dissociation enthalpy (kcal/mol) |
| --- | --- | --- |
| C-C | [C-]#[N+][CH2] + [CH]1CO1 | 89.4 |
| C-H | [C-]#[N+][CH]C1CO1 + [H] | 92.2 |
| C-H | [C-]#[N+]CC1[CH]O1 + [H] | 104.3 |
| C-H | [C-]#[N+]C[C]1CO1 + [H] | 104.6 |